Conformers (computed, gas phase, atoms numbered as in the SMILES, hydrogens last, ±0.1 kcal/mol):

C(=N\c1cccc2ncncc12)/c1ccccc1

conformer,shape,relative energy (kcal/mol)
1,C1-N2-C3-C4 47°; N2-C1-C13-C14 -177°,0.00
2,C1-N2-C3-C4 122°; N2-C1-C13-C14 -179°,1.84

Cc1c(OCc2ccnnc2)ncc(OC(F)(F)F)c1O

conformer,shape,relative energy (kcal/mol)
1,C2-C3-O4-C5 176°; C3-O4-C5-C6 -76°; O4-C5-C6-C7 -14°; C13-C14-O15-C16 80°; C14-O15-C16-F17 178°,0.00
2,C2-C3-O4-C5 180°; C3-O4-C5-C6 179°; O4-C5-C6-C7 0°; C13-C14-O15-C16 -79°; C14-O15-C16-F17 -175°,0.04
3,C2-C3-O4-C5 -176°; C3-O4-C5-C6 73°; O4-C5-C6-C7 52°; C13-C14-O15-C16 80°; C14-O15-C16-F17 58°,0.05
4,C2-C3-O4-C5 -175°; C3-O4-C5-C6 76°; O4-C5-C6-C7 -118°; C13-C14-O15-C16 4°; C14-O15-C16-F17 59°,1.24

O=C(NC[N+](=O)[O-])NC[N+](=O)[O-]

conformer,shape,relative energy (kcal/mol)
1,O1-C2-N3-C4 -11°; C2-N3-C4-N5 -75°; N3-C4-N5-O6 -10°; O1-C2-N8-C9 -11°; C2-N8-C9-N10 -76°,0.00
2,O1-C2-N3-C4 -14°; C2-N3-C4-N5 -80°; N3-C4-N5-O6 173°; O1-C2-N8-C9 14°; C2-N8-C9-N10 80°,1.09
3,O1-C2-N3-C4 7°; C2-N3-C4-N5 73°; N3-C4-N5-O6 -172°; O1-C2-N8-C9 160°; C2-N8-C9-N10 93°; hydrogen bond N3-H···O12 2.04 Å,2.38
4,O1-C2-N3-C4 -12°; C2-N3-C4-N5 -74°; N3-C4-N5-O6 -10°; O1-C2-N8-C9 -6°; C2-N8-C9-N10 -175°,3.58

CCOc1cccc2cc(C)c([C@@H](C)O)cc12

conformer,shape,relative energy (kcal/mol)
1,C1-C2-O3-C4 -178°; C2-O3-C4-C5 -2°; C10-C12-C13-C14 88°; C12-C13-O15-H34 53°,0.00
2,C1-C2-O3-C4 180°; C2-O3-C4-C5 0°; C10-C12-C13-C14 165°; C12-C13-O15-H34 -53°,0.34
3,C1-C2-O3-C4 -179°; C2-O3-C4-C5 -1°; C10-C12-C13-C14 -65°; C12-C13-O15-H34 54°,0.92
4,C1-C2-O3-C4 -179°; C2-O3-C4-C5 0°; C10-C12-C13-C14 86°; C12-C13-O15-H34 -171°,1.36
5,C1-C2-O3-C4 79°; C2-O3-C4-C5 3°; C10-C12-C13-C14 -74°; C12-C13-O15-H34 57°,2.62

CC(=O)[C@@]1(C(=O)N[C@@]23CC[C@@H]2NC[C@@H]2CCC[C@H]23)CCCCO1

conformer,shape,relative energy (kcal/mol)
1,C1-C2-C4-C5 -76°; C2-C4-C5-O6 73°; C4-C5-N7-C8 171°; C5-N7-C8-C9 -176°; C2 on C4 axial; C5 on C4 equatorial; N7 on C8 axial; C9 on C8 axial; C10 on C11 axial; C15 on C14 equatorial; C17 on C18 equatorial; hydrogen bond N7-H···O23 1.98 Å,0.00
2,C1-C2-C4-C5 62°; C2-C4-C5-O6 45°; C4-C5-N7-C8 -175°; C5-N7-C8-C9 58°,0.68
3,C1-C2-C4-C5 61°; C2-C4-C5-O6 51°; C4-C5-N7-C8 -179°; C5-N7-C8-C9 -141°; hydrogen bond N7-H···O23 2.02 Å,1.87
4,C1-C2-C4-C5 -51°; C2-C4-C5-O6 71°; C4-C5-N7-C8 -174°; C5-N7-C8-C9 -52°; hydrogen bond N7-H···O23 1.99 Å,2.84
5,C1-C2-C4-C5 -58°; C2-C4-C5-O6 68°; C4-C5-N7-C8 180°; C5-N7-C8-C9 49°,4.42

CC(=O)[C@@]1(C(=O)N[C@@]23CC[C@@H]2NC[C@H]2CCC[C@@H]23)CCCCO1

conformer,shape,relative energy (kcal/mol)
1,C1-C2-C4-C5 -75°; C2-C4-C5-O6 73°; C4-C5-N7-C8 -180°; C5-N7-C8-C9 -159°; hydrogen bond N7-H···O23 2.02 Å,0.00
2,C1-C2-C4-C5 -75°; C2-C4-C5-O6 72°; C4-C5-N7-C8 177°; C5-N7-C8-C9 60°; C2 on C4 axial; C5 on C4 equatorial; N7 on C8 equatorial; C9 on C8 axial; C10 on C11 axial; C15 on C14 equatorial; C17 on C18 equatorial,0.84
3,C1-C2-C4-C5 61°; C2-C4-C5-O6 49°; C4-C5-N7-C8 -178°; C5-N7-C8-C9 60°; C2 on C4 axial; C5 on C4 equatorial; N7 on C8 equatorial; C9 on C8 axial; C10 on C11 axial; C15 on C14 equatorial; C17 on C18 equatorial,0.94
4,C1-C2-C4-C5 142°; C2-C4-C5-O6 98°; C4-C5-N7-C8 -180°; C5-N7-C8-C9 -54°,1.65
5,C1-C2-C4-C5 41°; C2-C4-C5-O6 57°; C4-C5-N7-C8 -180°; C5-N7-C8-C9 61°; hydrogen bond N7-H···O23 2.04 Å,3.93